## Bonds broken and formed, computed (gas phase, 298.15 K, bond dissociation enthalpies in kJ/mol, ±1.8 kJ/mol)

NCCC(=O)F + N -> NCCN + O=CF: ΔH 68.5 kJ/mol
  broken: C-C in NCCC(=O)F 406.0, N-H in N 448.6
  formed: C-N in NCCN 362.8, C-H in O=CF 423.3

O=C(F)CBr + [H][H] -> Br + CC(=O)F: ΔH -87.1 kJ/mol
  broken: Br-C in O=C(F)CBr 255.1, H-H in [H][H] 435.4
  formed: Br-H in Br 364.7, C-H in CC(=O)F 412.9

O=C(F)CC1CO1 + F -> O=C(F)CF + C1CO1: ΔH 85.4 kJ/mol
  broken: C-C in O=C(F)CC1CO1 381.9, F-H in F 570.3
  formed: C-F in O=C(F)CF 432.0, C-H in C1CO1 434.8